**Conformers, computed (gas phase, atoms numbered as in the SMILES, hydrogens last, machine-learned potential, ±0.4 kJ/mol)**

**C=C[C@@H]1CC[C@@H](F)[C@H](OC)C1**

{"conformer": "1", "shape": "C1-C2-C3-C4 -120°; C6-C8-O9-C10 85°; C2 on C3 equatorial; F7 on C6 equatorial; O9 on C8 equatorial", "energy_above_the_lowest_kj_per_mol": 0.0}
{"conformer": "2", "shape": "C1-C2-C3-C4 122°; C6-C8-O9-C10 85°; C2 on C3 equatorial; F7 on C6 equatorial; O9 on C8 equatorial", "energy_above_the_lowest_kj_per_mol": 1.2}
{"conformer": "3", "shape": "C1-C2-C3-C4 -118°; C6-C8-O9-C10 154°; C2 on C3 equatorial; F7 on C6 equatorial; O9 on C8 equatorial", "energy_above_the_lowest_kj_per_mol": 2.6}
{"conformer": "4", "shape": "C1-C2-C3-C4 -119°; C6-C8-O9-C10 -48°; C2 on C3 equatorial; F7 on C6 equatorial; O9 on C8 equatorial", "energy_above_the_lowest_kj_per_mol": 10.4}
{"conformer": "5", "shape": "C1-C2-C3-C4 4°; C6-C8-O9-C10 -48°; C2 on C3 equatorial; F7 on C6 equatorial; O9 on C8 equatorial", "energy_above_the_lowest_kj_per_mol": 11.7}

**C=C[C@@H]1CC[C@H](F)[C@@H](OC)C1**

{"conformer": "1", "shape": "C1-C2-C3-C4 -120°; C6-C8-O9-C10 -161°; C2 on C3 equatorial; F7 on C6 axial; O9 on C8 axial", "energy_above_the_lowest_kj_per_mol": 0.0}
{"conformer": "2", "shape": "C1-C2-C3-C4 1°; C6-C8-O9-C10 -163°; C2 on C3 equatorial; F7 on C6 axial; O9 on C8 axial", "energy_above_the_lowest_kj_per_mol": 1.9}
{"conformer": "3", "shape": "C1-C2-C3-C4 -120°; C6-C8-O9-C10 -83°; C2 on C3 equatorial; F7 on C6 axial; O9 on C8 axial", "energy_above_the_lowest_kj_per_mol": 2.3}
{"conformer": "4", "shape": "C1-C2-C3-C4 5°; C6-C8-O9-C10 -83°; C2 on C3 equatorial; F7 on C6 axial; O9 on C8 axial", "energy_above_the_lowest_kj_per_mol": 3.8}
{"conformer": "5", "shape": "C1-C2-C3-C4 134°; C6-C8-O9-C10 -81°; C2 on C3 axial; F7 on C6 equatorial; O9 on C8 equatorial", "energy_above_the_lowest_kj_per_mol": 6.7}

**C=C[C@@H]1CC[C@H](F)C[C@@H]1N(C)C**

{"conformer": "1", "shape": "C1-C2-C3-C4 -17°; C8-C9-N10-C11 56°; C2 on C3 axial; F7 on C6 equatorial; N10 on C9 equatorial", "energy_above_the_lowest_kj_per_mol": 0.0}
{"conformer": "2", "shape": "C1-C2-C3-C4 138°; C8-C9-N10-C11 -173°; C2 on C3 axial; F7 on C6 equatorial; N10 on C9 equatorial", "energy_above_the_lowest_kj_per_mol": 3.2}
{"conformer": "3", "shape": "C1-C2-C3-C4 0°; C8-C9-N10-C11 -31°; C2 on C3 axial; F7 on C6 equatorial; N10 on C9 equatorial", "energy_above_the_lowest_kj_per_mol": 8.1}
{"conformer": "4", "shape": "C1-C2-C3-C4 -1°; C8-C9-N10-C11 177°; C2 on C3 axial; F7 on C6 equatorial; N10 on C9 equatorial", "energy_above_the_lowest_kj_per_mol": 11.4}
{"conformer": "5", "shape": "C1-C2-C3-C4 -117°; C8-C9-N10-C11 70°; C2 on C3 equatorial; F7 on C6 axial; N10 on C9 axial", "energy_above_the_lowest_kj_per_mol": 19.3}